Enthalpies of isomers, computed (isolated molecules, 298.15 K, machine-learned potential, ±0.8 kJ/mol)

**C8H12O3S**

isomer                        ΔH relative to the lowest isomer listed (kJ/mol)
C=C/C=C(\COC)C(=O)[S@@](C)=O  0.0
C=C/C=C(/COC)C(=O)[S@@](C)=O  1.3

**C5H10N2O**

isomer          ΔH relative to the lowest isomer listed (kJ/mol)
CC/N=C/CC(N)=O  0.0
CC/N=C\CC(N)=O  23.8